# Computed torsional profiles of NC(=S)CBr (gas phase, the rest relaxed at each angle, atoms numbered as in the SMILES, hydrogens last, ±0.004 eV)

N1-C2-C4-Br5 angle (degrees): torsional energy (eV)
- -165: 0.246
- -150: 0.237
- -135: 0.222
- -120: 0.197
- -105: 0.161
- -90: 0.121
- -75: 0.083
- -60: 0.049
- -45: 0.022
- -30: 0.006
- -15: 0.001
- 0: 0.000
- 15: 0.001
- 30: 0.006
- 45: 0.022
- 60: 0.049
- 75: 0.083
- 90: 0.121
- 105: 0.161
- 120: 0.197
- 135: 0.222
- 150: 0.237
- 165: 0.246
- 180: 0.251